**Computed conformers (isolated molecules, atoms numbered as in the SMILES, hydrogens last, from a machine-learned potential, ±0.4 kJ/mol)**

**N#C/C=C(\O)Cc1ccc(C#N)cc1**

conformer	shape	energy above the lowest (kJ/mol)
1	C3-C4-O5-H16 0°; C3-C4-C6-C7 0°; C4-C6-C7-C8 -90°	0.0
2	C3-C4-O5-H16 -1°; C3-C4-C6-C7 114°; C4-C6-C7-C8 -79°	2.5
3	C3-C4-O5-H16 -169°; C3-C4-C6-C7 129°; C4-C6-C7-C8 -61°	17.1
4	C3-C4-O5-H16 180°; C3-C4-C6-C7 0°; C4-C6-C7-C8 -89°	19.4

**N#CC/C(O)=C/C(N)=O**

conformer	shape	energy above the lowest (kJ/mol)
1	C2-C3-C4-O5 179°; C3-C4-O5-H12 180°; C4-C6-C7-N8 180°; C6-C7-N8-H14 180°; hydrogen bond O5-H···O9 1.65 Å	0.0
2	C2-C3-C4-O5 -67°; C3-C4-O5-H12 180°; C4-C6-C7-N8 180°; C6-C7-N8-H14 -177°; hydrogen bond O5-H···O9 1.65 Å	9.4

**N#CC/C(O)=C/C1CC1**

conformer	shape	energy above the lowest (kJ/mol)
1	C2-C3-C4-O5 177°; C3-C4-O5-H12 -177°; C4-C6-C7-C8 -126°	0.0
2	C2-C3-C4-O5 65°; C3-C4-O5-H12 -176°; C4-C6-C7-C8 -126°	3.8
3	C2-C3-C4-O5 -65°; C3-C4-O5-H12 -180°; C4-C6-C7-C8 -125°	4.6
4	C2-C3-C4-O5 51°; C3-C4-O5-H12 -35°; C4-C6-C7-C8 138°	10.3
5	C2-C3-C4-O5 -179°; C3-C4-O5-H12 -180°; C4-C6-C7-C8 -37°	17.6

**N#CC/C(O)=C/CCO**

conformer	shape	energy above the lowest (kJ/mol)
1	C2-C3-C4-O5 -176°; C3-C4-O5-H12 -157°; C4-C6-C7-C8 -74°; C6-C7-C8-O9 72°; C7-C8-O9-H18 -165°; hydrogen bond O5-H···O9 1.80 Å	0.0
2	C2-C3-C4-O5 -68°; C3-C4-O5-H12 155°; C4-C6-C7-C8 74°; C6-C7-C8-O9 -72°; C7-C8-O9-H18 160°; hydrogen bond O5-H···O9 1.80 Å	3.2
3	C2-C3-C4-O5 -180°; C3-C4-O5-H12 -173°; C4-C6-C7-C8 27°; C6-C7-C8-O9 -70°; C7-C8-O9-H18 -61°; hydrogen bond O5-H···O9 1.71 Å	4.4
4	C2-C3-C4-O5 62°; C3-C4-O5-H12 159°; C4-C6-C7-C8 73°; C6-C7-C8-O9 -72°; C7-C8-O9-H18 167°; hydrogen bond O5-H···O9 1.80 Å	6.9

**N#CC/C(O)=C/CCl**

conformer	shape	energy above the lowest (kJ/mol)
1	C2-C3-C4-O5 180°; C3-C4-O5-H11 -180°; C4-C6-C7-Cl8 0°	0.0
2	C2-C3-C4-O5 -64°; C3-C4-O5-H11 -163°; C4-C6-C7-Cl8 -60°	0.6
3	C2-C3-C4-O5 -180°; C3-C4-O5-H11 -7°; C4-C6-C7-Cl8 -114°	9.4

**N#CC/C(O)=C\CCl**

conformer	shape	energy above the lowest (kJ/mol)
1	C2-C3-C4-O5 84°; C3-C4-O5-H11 -176°; C4-C6-C7-Cl8 -93°	0.0
2	C2-C3-C4-O5 -66°; C3-C4-O5-H11 175°; C4-C6-C7-Cl8 -104°	3.7
3	C2-C3-C4-O5 43°; C3-C4-O5-H11 -27°; C4-C6-C7-Cl8 -80°	4.4